Computed bond dissociation enthalpy by substituent (isolated molecules, 298.15 K, ±0.5 kcal/mol):

substituent: molecule | product | bond dissociation enthalpy (kcal/mol)
- phenyl: CSC1CN(c2ccccc2)CCO1 | CSC1CN(c2ccccc2)[CH]CO1 + [H] | 91.7
- isopropyl: CSC1CN(C(C)C)CCO1 | CSC1CN(C(C)C)[CH]CO1 + [H] | 92.1
- benzyl: CSC1CN(Cc2ccccc2)CCO1 | CSC1CN(Cc2ccccc2)[CH]CO1 + [H] | 92.4
- hydroxymethyl: CSC1CN(CO)CCO1 | CSC1CN(CO)[CH]CO1 + [H] | 92.8
- aminomethyl: CSC1CN(CN)CCO1 | CSC1CN(CN)[CH]CO1 + [H] | 93.1
- methylthio: CSC1CN(SC)CCO1 | CSC1CN(SC)[CH]CO1 + [H] | 93.2
- cyclopropyl: CSC1CN(C2CC2)CCO1 | CSC1CN(C2CC2)[CH]CO1 + [H] | 93.5
- methyl: CSC1CN(C)CCO1 | CSC1CN(C)[CH]CO1 + [H] | 93.5
- H: CSC1CNCCO1 | CSC1CN[CH]CO1 + [H] | 93.5
- ethyl: CCN1CCOC(SC)C1 | CCN1[CH]COC(SC)C1 + [H] | 93.5
- carbamoyl: CSC1CN(C(N)=O)CCO1 | CSC1CN(C(N)=O)[CH]CO1 + [H] | 94.4
- methoxycarbonyl: COC(=O)N1CCOC(SC)C1 | COC(=O)N1[CH]COC(SC)C1 + [H] | 94.6
- mercapto: CSC1CN(S)CCO1 | CSC1CN(S)[CH]CO1 + [H] | 94.9
- acetyl: CSC1CN(C(C)=O)CCO1 | CSC1CN(C(C)=O)[CH]CO1 + [H] | 95.2
- formyl: CSC1CN(C=O)CCO1 | CSC1CN(C=O)[CH]CO1 + [H] | 95.4
- acetamido: CSC1CN(NC(C)=O)CCO1 | CSC1CN(NC(C)=O)[CH]CO1 + [H] | 95.9
- cyano: CSC1CN(C#N)CCO1 | CSC1CN(C#N)[CH]CO1 + [H] | 95.9
- trifluoromethyl: CSC1CN(C(F)(F)F)CCO1 | CSC1CN(C(F)(F)F)[CH]CO1 + [H] | 96.5
- methoxy: CON1CCOC(SC)C1 | CON1[CH]COC(SC)C1 + [H] | 96.8
- acetoxy: CSC1CN(OC(C)=O)CCO1 | CSC1CN(OC(C)=O)[CH]CO1 + [H] | 97.1